**Conformers, calculated (gas phase, atoms numbered as in the SMILES, hydrogens last, from a machine-learned potential, ±0.004 eV)**

COC[C@H]1C=C(c2ccncc2)C1

conformer: shape, ΔE (eV)
1: C1-O2-C3-C4 -179°; O2-C3-C4-C5 71°; C5-C6-C7-C8 1°, 0.000
2: C1-O2-C3-C4 -179°; O2-C3-C4-C5 -49°; C5-C6-C7-C8 -180°, 0.029
3: C1-O2-C3-C4 -77°; O2-C3-C4-C5 -167°; C5-C6-C7-C8 178°, 0.053
4: C1-O2-C3-C4 91°; O2-C3-C4-C5 -54°; C5-C6-C7-C8 176°, 0.074

CNc1noc(COc2cc(/C=N/O)ccc2SC)c1C(=O)O

1: C1-N2-C3-N4 10°; O5-C6-C7-O8 75°; C6-C7-O8-C9 -176°; C7-O8-C9-C10 -4°; C10-C11-C12-N13 0°; hydrogen bond N2-H···O22 2.17 Å, 0.000
2: C1-N2-C3-N4 12°; O5-C6-C7-O8 -124°; C6-C7-O8-C9 62°; C7-O8-C9-C10 16°; C10-C11-C12-N13 3°; hydrogen bond N2-H···O22 2.20 Å, 0.013
3: C1-N2-C3-N4 -13°; O5-C6-C7-O8 121°; C6-C7-O8-C9 -65°; C7-O8-C9-C10 -13°; C10-C11-C12-N13 -4°; hydrogen bond N2-H···O22 2.20 Å, 0.014
4: C1-N2-C3-N4 12°; O5-C6-C7-O8 -115°; C6-C7-O8-C9 -162°; C7-O8-C9-C10 -22°; C10-C11-C12-N13 179°; hydrogen bond N2-H···O22 2.22 Å, 0.032
5: C1-N2-C3-N4 11°; O5-C6-C7-O8 -67°; C6-C7-O8-C9 -179°; C7-O8-C9-C10 -92°; C10-C11-C12-N13 -180°; hydrogen bond N2-H···O22 2.17 Å, 0.091

CO[C@](O)(CO)c1ccco1

1: C1-O2-C3-O4 -61°; O2-C3-O4-H15 -78°; O2-C3-C5-O6 65°; C3-C5-O6-H18 -63°; O2-C3-C7-C8 -129°; hydrogen bond O4-H···O6 2.21 Å, 0.000
2: C1-O2-C3-O4 -48°; O2-C3-O4-H15 -82°; O2-C3-C5-O6 68°; C3-C5-O6-H18 -65°; O2-C3-C7-C8 21°; hydrogen bond O4-H···O6 2.16 Å, 0.071
3: C1-O2-C3-O4 -68°; O2-C3-O4-H15 104°; O2-C3-C5-O6 -55°; C3-C5-O6-H18 54°; O2-C3-C7-C8 77°, 0.139
4: C1-O2-C3-O4 -61°; O2-C3-O4-H15 -76°; O2-C3-C5-O6 72°; C3-C5-O6-H18 165°; O2-C3-C7-C8 -128°; hydrogen bond O4-H···O6 2.09 Å, 0.157
5: C1-O2-C3-O4 -63°; O2-C3-O4-H15 -150°; O2-C3-C5-O6 169°; C3-C5-O6-H18 -170°; O2-C3-C7-C8 -119°; hydrogen bond O4-H···O6 2.10 Å, 0.191

COC[C@H](O)/C=C\C(=O)C(C)(C)C

1: C1-O2-C3-C4 177°; O2-C3-C4-O5 -56°; C3-C4-O5-H20 46°; C3-C4-C6-C7 -86°; C6-C7-C8-O9 18°; hydrogen bond O5-H···O2 2.19 Å, 0.000
2: C1-O2-C3-C4 -82°; O2-C3-C4-O5 -54°; C3-C4-O5-H20 40°; C3-C4-C6-C7 -85°; C6-C7-C8-O9 15°; hydrogen bond O5-H···O2 2.22 Å, 0.004
3: C1-O2-C3-C4 -180°; O2-C3-C4-O5 -179°; C3-C4-O5-H20 169°; C3-C4-C6-C7 -171°; C6-C7-C8-O9 -20°; hydrogen bond O5-H···O9 1.94 Å, 0.007
4: C1-O2-C3-C4 -81°; O2-C3-C4-O5 -54°; C3-C4-O5-H20 39°; C3-C4-C6-C7 -87°; C6-C7-C8-O9 20°; hydrogen bond O5-H···O2 2.21 Å, 0.059

ClCC=C=CCC1CCC1

1: Cl1-C2-C3-C4 -115°; C4-C5-C6-C7 -107°; C5-C6-C7-C8 68°, 0.000
2: Cl1-C2-C3-C4 115°; C4-C5-C6-C7 -110°; C5-C6-C7-C8 68°, 0.010
3: Cl1-C2-C3-C4 -115°; C4-C5-C6-C7 -112°; C5-C6-C7-C8 67°, 0.018
4: Cl1-C2-C3-C4 115°; C4-C5-C6-C7 118°; C5-C6-C7-C8 171°, 0.019
5: Cl1-C2-C3-C4 117°; C4-C5-C6-C7 118°; C5-C6-C7-C8 65°, 0.024

C[Si](C)(C)c1ccc(O[C@H]2CCCCN2)cc1F

1: C1-Si2-C5-C6 -118°; C7-C8-O9-C10 -174°; C8-O9-C10-C11 164°; O9 on C10 axial, 0.000
2: C1-Si2-C5-C6 121°; C7-C8-O9-C10 149°; C8-O9-C10-C11 -51°; O9 on C10 equatorial, 0.070
3: C1-Si2-C5-C6 -1°; C7-C8-O9-C10 -67°; C8-O9-C10-C11 173°; O9 on C10 equatorial, 0.076